Reaction enthalpies from bond strengths, calculated (gas phase, 298.15 K, bond dissociation enthalpies in kJ/mol, ±2 kJ/mol):

CN(CC#N)C(=O)C[N+](=O)[O-] + Br (hydrogen bromide) → O=C(Br)C[N+](=O)[O-] + CNCC#N: ΔH 59.8 kJ/mol
  broken: C-N in CN(CC#N)C(=O)C[N+](=O)[O-] 382.5, Br-H in Br (hydrogen bromide) 364.7
  formed: C-Br in O=C(Br)C[N+](=O)[O-] 281.9, N-H in CNCC#N 405.5